## Computed bonds broken and formed (isolated molecules, 298.15 K, bond dissociation enthalpies in kJ/mol, ±2 kJ/mol)

Nc1ccc(C2COO2)cc1 + hydrogen, [H][H] -> ammonia, N + c1ccc(C2COO2)cc1
Broken: N-C in Nc1ccc(C2COO2)cc1 439.5, H-H in hydrogen, [H][H] 435.4
Formed: N-H in ammonia, N 448.6, C-H in c1ccc(C2COO2)cc1 472.6
ΔH = 874.9 - 921.2 = -46.3 kJ/mol

C[SiH2]c1ccc(C(F)(F)F)cc1 + ammonia, N -> C[SiH2]N + trifluoromethylbenzene, FC(F)(F)c1ccccc1
Broken: Si-C in C[SiH2]c1ccc(C(F)(F)F)cc1 418.7, N-H in ammonia, N 448.6
Formed: Si-N in C[SiH2]N 443.0, C-H in trifluoromethylbenzene, FC(F)(F)c1ccccc1 473.1
ΔH = 867.3 - 916.1 = -48.8 kJ/mol

NCc1cc2ccc([N+](=O)[O-])cc2o1 + hydrogen chloride, Cl -> O=[N+]([O-])c1ccc2cc(Cl)oc2c1 + methylamine, CN
Broken: C-C in NCc1cc2ccc([N+](=O)[O-])cc2o1 442.4, Cl-H in hydrogen chloride, Cl 431.1
Formed: C-Cl in O=[N+]([O-])c1ccc2cc(Cl)oc2c1 423.5, C-H in methylamine, CN 387.8
ΔH = 873.5 - 811.3 = 62.2 kJ/mol

O=NOCCc1ccccc1 + hydrogen, [H][H] -> toluene, Cc1ccccc1 + methyl nitrite, CON=O
Broken: C-C in O=NOCCc1ccccc1 319.5, H-H in hydrogen, [H][H] 435.4
Formed: C-H in toluene, Cc1ccccc1 374.7, C-H in methyl nitrite, CON=O 407.0
ΔH = 754.9 - 781.7 = -26.8 kJ/mol